Computed reaction energies (isolated molecules, 298.15 K, ±0.6 kcal/mol)

reaction: type, reaction enthalpy (kcal/mol), ΔG (kcal/mol)
- NCCc1nnc(C(F)(F)F)s1 + ClCl (chlorine) -> NCC(Cl)c1nnc(C(F)(F)F)s1 + Cl (hydrogen chloride): chlorination of a saturated carbon, -27.8, -27.0
- O=C(O)c1ccc2cccc(O)c2c1 + CN (methylamine) -> CNC(=O)c1ccc2cccc(O)c2c1 + O (water): condensation of the acid with methylamine, -5.9, -5.3
- CC(=O)CN=CCCN + C#N (hydrogen cyanide) -> CC(O)(C#N)CN=CCCN: addition of hydrogen cyanide to the carbonyl group, -14.6, -2.5
- COc1cncc(Cl)c1 + ClCl (chlorine) -> COc1cnc(Cl)c(Cl)c1 + Cl (hydrogen chloride): chlorination of the aromatic ring, -28.2, -27.7
- O=C(O)CNC(=O)c1cccc(C2CC2)c1 + O[N+](=O)[O-] (nitric acid) -> O=C(O)CNC(=O)c1cc(C2CC2)cc([N+](=O)[O-])c1 + O (water): nitration of the aromatic ring with nitric acid, -30.5, -29.0
- NCOC(=O)CC(=O)O + C (methane) -> CC(=O)O (acetic acid) + CC(=O)OCN: exchange of groups with methane, -0.3, -3.8
- C1CC2CSCCC2N1 + ClCl (chlorine) -> ClC1CC2NCCC2CS1 + Cl (hydrogen chloride): chlorination of a saturated carbon, -29.3, -28.6
- O=[N+]([O-])c1ccc(Br)o1 + ClCl (chlorine) -> O=[N+]([O-])c1cc(Cl)c(Br)o1 + Cl (hydrogen chloride): chlorination of the aromatic ring, -24.4, -24.1